## Conformers, calculated (isolated molecules, atoms numbered as in the SMILES, hydrogens last, machine-learned potential, ±0.1 kcal/mol)

### CC[C@H]1C[C@]2(C)SCCC[C@H]2S[C@@H]1N(C)C

{"conformer": "1", "shape": "C1-C2-C3-C4 -60°; S12-C13-N14-C15 65°", "relative_energy_kcal_per_mol": 0.00}
{"conformer": "2", "shape": "C1-C2-C3-C4 152°; S12-C13-N14-C15 65°", "relative_energy_kcal_per_mol": 1.00}
{"conformer": "3", "shape": "C1-C2-C3-C4 169°; S12-C13-N14-C15 66°", "relative_energy_kcal_per_mol": 1.08}
{"conformer": "4", "shape": "C1-C2-C3-C4 -69°; S12-C13-N14-C15 64°", "relative_energy_kcal_per_mol": 1.64}
{"conformer": "5", "shape": "C1-C2-C3-C4 51°; S12-C13-N14-C15 65°; C2 on C3 axial; C6 on C5 axial; S7 on C5 equatorial; C10 on C11 equatorial; N14 on C13 axial; C4 on C5 equatorial; C6 on C5 axial; S12 on C11 equatorial", "relative_energy_kcal_per_mol": 2.14}

### CC[C@H]1C[C@@]2(C)SCCC[C@H]2S[C@H]1N(C)C

{"conformer": "1", "shape": "C1-C2-C3-C4 59°; S12-C13-N14-C15 174°; C2 on C3 axial; C6 on C5 equatorial; S7 on C5 axial; C10 on C11 equatorial; N14 on C13 equatorial; C4 on C5 equatorial; C6 on C5 axial; S12 on C11 axial", "relative_energy_kcal_per_mol": 0.00}
{"conformer": "2", "shape": "C1-C2-C3-C4 51°; S12-C13-N14-C15 -88°; C2 on C3 axial; C6 on C5 equatorial; S7 on C5 axial; C10 on C11 equatorial; N14 on C13 equatorial; C4 on C5 equatorial; C6 on C5 axial; S12 on C11 axial", "relative_energy_kcal_per_mol": 0.52}
{"conformer": "3", "shape": "C1-C2-C3-C4 173°; S12-C13-N14-C15 63°", "relative_energy_kcal_per_mol": 0.89}
{"conformer": "4", "shape": "C1-C2-C3-C4 72°; S12-C13-N14-C15 63°", "relative_energy_kcal_per_mol": 1.30}
{"conformer": "5", "shape": "C1-C2-C3-C4 141°; S12-C13-N14-C15 -85°; C2 on C3 axial; C6 on C5 equatorial; S7 on C5 axial; C10 on C11 equatorial; N14 on C13 equatorial; C4 on C5 equatorial; C6 on C5 axial; S12 on C11 axial", "relative_energy_kcal_per_mol": 1.62}

### O=C(O)N(CCO)C(F)(F)F

{"conformer": "1", "shape": "O1-C2-O3-H12 2°; O1-C2-N4-C5 -6°; C2-N4-C5-C6 -86°; N4-C5-C6-O7 52°; C5-C6-O7-H17 42°; hydrogen bond O7-H···O1 2.28 Å", "relative_energy_kcal_per_mol": 0.00}
{"conformer": "2", "shape": "O1-C2-O3-H12 0°; O1-C2-N4-C5 -4°; C2-N4-C5-C6 -79°; N4-C5-C6-O7 -65°; C5-C6-O7-H17 165°", "relative_energy_kcal_per_mol": 1.04}
{"conformer": "3", "shape": "O1-C2-O3-H12 1°; O1-C2-N4-C5 -3°; C2-N4-C5-C6 -86°; N4-C5-C6-O7 177°; C5-C6-O7-H17 -75°", "relative_energy_kcal_per_mol": 1.38}
{"conformer": "4", "shape": "O1-C2-O3-H12 1°; O1-C2-N4-C5 -2°; C2-N4-C5-C6 -88°; N4-C5-C6-O7 180°; C5-C6-O7-H17 -176°", "relative_energy_kcal_per_mol": 1.59}
{"conformer": "5", "shape": "O1-C2-O3-H12 0°; O1-C2-N4-C5 168°; C2-N4-C5-C6 -75°; N4-C5-C6-O7 -66°; C5-C6-O7-H17 74°", "relative_energy_kcal_per_mol": 1.89}

### C[Si](C)(C)[C@H]1CC[C@H](C2CCC2)C1=O

{"conformer": "1", "shape": "C1-Si2-C5-C6 170°; C7-C8-C9-C10 169°", "relative_energy_kcal_per_mol": 0.00}
{"conformer": "2", "shape": "C1-Si2-C5-C6 -61°; C7-C8-C9-C10 72°", "relative_energy_kcal_per_mol": 0.35}
{"conformer": "3", "shape": "C1-Si2-C5-C6 48°; C7-C8-C9-C10 -73°", "relative_energy_kcal_per_mol": 0.74}
{"conformer": "4", "shape": "C1-Si2-C5-C6 -61°; C7-C8-C9-C10 -178°", "relative_energy_kcal_per_mol": 0.79}
{"conformer": "5", "shape": "C1-Si2-C5-C6 179°; C7-C8-C9-C10 -44°", "relative_energy_kcal_per_mol": 1.00}